# Computed bonds broken and formed (gas phase, 298.15 K, bond dissociation enthalpies in kcal/mol, ±0.5 kcal/mol)

C#CC(C)(C)CC + hydrogen ([H][H]) → isopropylacetylene (C#CC(C)C) + ethane (CC)
Broken: C-C in C#CC(C)(C)CC 75.6, H-H in hydrogen ([H][H]) 104.1
Formed: C-H in isopropylacetylene (C#CC(C)C) 86.5, C-H in ethane (CC) 101.0
ΔH = 179.7 - 187.5 = -7.8 kcal/mol

COCC=CC(=O)OCc1ccc(C)cc1 + hydrogen ([H][H]) → Cc1ccc(COC=O)cc1 + C=CCOC
Broken: C-C in COCC=CC(=O)OCc1ccc(C)cc1 106.2, H-H in hydrogen ([H][H]) 104.1
Formed: C-H in Cc1ccc(COC=O)cc1 98.6, C-H in C=CCOC 111.3
ΔH = 210.3 - 209.9 = 0.4 kcal/mol